Conformers of C=Cc1cccc(S(=O)(=O)Nc2ccc3nnccc3c2)c1, calculated (gas phase, atoms numbered as in the SMILES, hydrogens last, ±0.4 kJ/mol)

conformer,shape,relative energy (kJ/mol)
1,C1-C2-C3-C4 157°; C6-C7-S8-O9 155°; C7-S8-N11-C12 -54°; S8-N11-C12-C13 121°,0.0
2,C1-C2-C3-C4 7°; C6-C7-S8-O9 -20°; C7-S8-N11-C12 58°; S8-N11-C12-C13 -121°,2.8
3,C1-C2-C3-C4 -7°; C6-C7-S8-O9 -159°; C7-S8-N11-C12 -57°; S8-N11-C12-C13 124°,3.1
4,C1-C2-C3-C4 174°; C6-C7-S8-O9 -161°; C7-S8-N11-C12 -53°; S8-N11-C12-C13 -61°,3.6